# Electron affinities of radicals (computed, isolated molecules, 298.15 K, ±1.8 kJ/mol)

radical                  anion                     electron affinity (kJ/mol)
[CH2]C(=O)NCC(N)=S       [CH2-]C(=O)NCC(N)=S       219.6
[CH2]C(=O)OCC(N)=S       [CH2-]C(=O)OCC(N)=S       248.5
CN(C)CC([NH])=S          CN(C)CC([NH-])=S          257.9
[CH2]C(=O)CC(N)=S        [CH2-]C(=O)CC(N)=S        262.8
[NH]C(=S)CC1CC1          [NH-]C(=S)CC1CC1          266.1
CCCC([NH])=S             CCCC([NH-])=S             267.9
[NH]C(=S)CC1CCC1         [NH-]C(=S)CC1CCC1         271.5
C=CCC([NH])=S            C=CCC([NH-])=S            273.8
CC(=O)[CH]C(N)=S         CC(=O)[CH-]C(N)=S         281.6
N#C[CH]C(N)=S            N#C[CH-]C(N)=S            285.2
CC(=O)NCC([NH])=S        CC(=O)NCC([NH-])=S        300.0
CC(=O)OCC([NH])=S        CC(=O)OCC([NH-])=S        300.3
CC(=O)CC([NH])=S         CC(=O)CC([NH-])=S         303.3
[NH]C(=S)CO              [NH-]C(=S)CO              306.6
N#Cc1ccc(CC([NH])=S)cc1  N#Cc1ccc(CC([NH-])=S)cc1  313.5
N#CCC([NH])=S            N#CCC([NH-])=S            318.7
[NH]C(=S)COC(F)(F)F      [NH-]C(=S)COC(F)(F)F      320.7
CC(=O)[N]CC(N)=S         CC(=O)[N-]CC(N)=S         329.8